Electron affinities of radicals, calculated (gas phase, 298.15 K, machine-learned potential, ±0.6 kcal/mol):

| radical | anion | electron affinity (kcal/mol) |
| --- | --- | --- |
| [CH2]C(=O)Nc1ccnc(C(C)=O)c1 | [CH2-]C(=O)Nc1ccnc(C(C)=O)c1 | 54.7 |
| CC(=O)[N]c1ccnc(C(C)=O)c1 | CC(=O)[N-]c1ccnc(C(C)=O)c1 | 77.9 |
| [CH2]C(=O)c1cc(NC(C)=O)ccn1 | [CH2-]C(=O)c1cc(NC(C)=O)ccn1 | 49.2 |